Vibrations, calculated (isolated molecules, harmonic)

C=CO[C@@H](/C=C/C)Oc1ccccc1, C12H14O2

Harmonic vibrations (cm^-1): 30, 47, 48, 84, 98, 120, 160, 199, 207, 254, 262, 318, 345, 394, 419, 515, 516, 536, 621, 672, 702, 704, 712, 766, 788, 839, 855, 883, 892, 910, 939, 969, 981, 998, 999, 1014, 1028, 1050, 1073, 1076, 1103, 1135, 1150, 1170, 1189, 1197, 1267, 1311, 1326, 1330, 1342, 1360, 1396, 1406, 1420, 1440, 1490, 1492, 1500, 1532, 1638, 1651, 1698, 1733, 3035, 3056, 3098, 3124, 3163, 3172, 3178, 3184, 3192, 3197, 3204, 3212, 3226, 3275
Zero-point energy: 608 kJ/mol
Entropy at 298.15 K (vibrations below 60 cm^-1 counted as 60): 494.5 J/(mol K)
Rotational constants (GHz): 1.028, 0.417, 0.327

C=CO[C@@H](/C=C\C)Oc1ccccc1, C12H14O2

Harmonic vibrations (cm^-1): 20, 29, 50, 74, 89, 112, 127, 191, 212, 256, 273, 345, 365, 419, 456, 475, 519, 604, 619, 648, 681, 702, 705, 766, 781, 836, 840, 856, 888, 908, 945, 969, 979, 989, 998, 1015, 1028, 1047, 1062, 1066, 1102, 1114, 1161, 1170, 1183, 1198, 1258, 1269, 1325, 1341, 1358, 1361, 1408, 1416, 1439, 1444, 1489, 1493, 1498, 1532, 1639, 1652, 1699, 1717, 3041, 3064, 3100, 3141, 3161, 3173, 3185, 3193, 3194, 3196, 3205, 3213, 3230, 3276
Zero-point energy: 608 kJ/mol
Entropy at 298.15 K (vibrations below 60 cm^-1 counted as 60): 496.4 J/(mol K)
Rotational constants (GHz): 1.314, 0.377, 0.347

O=C(O[C@@H]1CC[C@@H]2[C@@H]3CCC[C@@H]3[C@@H]2C1)C1CCC1, C16H24O2

Harmonic vibrations (cm^-1): 15, 28, 43, 73, 93, 120, 142, 164, 192, 212, 230, 271, 300, 318, 375, 394, 443, 470, 493, 532, 568, 586, 589, 642, 703, 733, 754, 780, 790, 802, 812, 831, 856, 875, 895, 910, 913, 918, 941, 952, 961, 965, 977, 985, 988, 1016, 1029, 1047, 1057, 1061, 1081, 1103, 1116, 1130, 1140, 1147, 1161, 1175, 1192, 1201, 1209, 1215, 1230, 1244, 1247, 1257, 1257, 1264, 1269, 1278, 1283, 1286, 1292, 1305, 1309, 1325, 1333, 1344, 1348, 1363, 1365, 1385, 1386, 1393, 1395, 1419, 1484, 1487, 1491, 1493, 1496, 1499, 1514, 1518, 1519, 1781, 3037, 3038, 3043, 3046, 3048, 3054, 3056, 3058, 3066, 3066, 3070, 3080, 3083, 3086, 3090, 3095, 3097, 3101, 3102, 3106, 3112, 3124, 3135, 3146
Zero-point energy: 990 kJ/mol
Entropy at 298.15 K (vibrations below 60 cm^-1 counted as 60): 534.4 J/(mol K)
Rotational constants (GHz): 0.968, 0.190, 0.183

O=C(O[C@@H]1CC[C@@H]2[C@@H]3CCC[C@@H]3[C@H]2C1)C1CCC1, C16H24O2

Harmonic vibrations (cm^-1): 23, 35, 48, 69, 101, 113, 131, 185, 194, 220, 254, 268, 285, 312, 355, 397, 415, 444, 486, 529, 569, 627, 630, 665, 688, 736, 747, 775, 782, 821, 827, 840, 844, 878, 882, 896, 904, 925, 937, 939, 951, 959, 966, 976, 984, 1012, 1048, 1051, 1064, 1077, 1084, 1086, 1118, 1124, 1147, 1154, 1160, 1172, 1174, 1182, 1200, 1213, 1230, 1239, 1245, 1255, 1256, 1264, 1265, 1275, 1282, 1293, 1304, 1315, 1317, 1327, 1335, 1340, 1353, 1368, 1371, 1379, 1384, 1408, 1417, 1447, 1475, 1478, 1488, 1489, 1494, 1496, 1501, 1510, 1520, 1780, 2985, 3031, 3033, 3034, 3035, 3045, 3049, 3059, 3062, 3076, 3077, 3079, 3080, 3083, 3087, 3088, 3090, 3092, 3096, 3103, 3109, 3117, 3136, 3149
Zero-point energy: 989 kJ/mol
Entropy at 298.15 K (vibrations below 60 cm^-1 counted as 60): 533.2 J/(mol K)
Rotational constants (GHz): 0.667, 0.286, 0.234